Conformers (calculated, isolated molecules, atoms numbered as in the SMILES, hydrogens last, ±0.1 kcal/mol)

C=C[C@@]1(Br)[C@@H](O)C[C@H](NC)N[C@@]1(N)C(F)(F)F

{"conformer": "1", "shape": "C1-C2-C3-Br4 -24°; C3-C5-O6-H22 50°; C7-C8-N9-C10 171°; N11-C12-N13-H31 -49°; N11-C12-C14-F15 69°; C2 on C3 axial; Br4 on C3 equatorial; O6 on C5 equatorial; N9 on C8 axial; N13 on C12 axial; C14 on C12 equatorial; hydrogen bond N13-H···N9 2.09 Å", "energy_above_the_lowest_kcal_per_mol": 0.00}
{"conformer": "2", "shape": "C1-C2-C3-Br4 6°; C3-C5-O6-H22 -60°; C7-C8-N9-C10 163°; N11-C12-N13-H31 176°; N11-C12-C14-F15 -65°", "energy_above_the_lowest_kcal_per_mol": 5.35}
{"conformer": "3", "shape": "C1-C2-C3-Br4 -104°; C3-C5-O6-H22 -60°; C7-C8-N9-C10 -73°; N11-C12-N13-H31 178°; N11-C12-C14-F15 175°", "energy_above_the_lowest_kcal_per_mol": 6.51}
{"conformer": "4", "shape": "C1-C2-C3-Br4 2°; C3-C5-O6-H22 -62°; C7-C8-N9-C10 66°; N11-C12-N13-H31 41°; N11-C12-C14-F15 -62°", "energy_above_the_lowest_kcal_per_mol": 7.32}
{"conformer": "5", "shape": "C1-C2-C3-Br4 -110°; C3-C5-O6-H22 171°; C7-C8-N9-C10 -46°; N11-C12-N13-H31 -179°; N11-C12-C14-F15 -46°; C2 on C3 equatorial; Br4 on C3 axial; O6 on C5 axial; N9 on C8 equatorial; N13 on C12 equatorial; C14 on C12 axial", "energy_above_the_lowest_kcal_per_mol": 7.80}

C=C[C@@]1(Br)CS[C@](Cl)(C(N)=O)S[C@H]1CCO

{"conformer": "1", "shape": "C1-C2-C3-Br4 -8°; S6-C7-C9-N10 75°; C7-C9-N10-H22 -179°; S12-C13-C14-C15 -87°; C13-C14-C15-O16 66°; hydrogen bond O16-H···O11 2.06 Å", "energy_above_the_lowest_kcal_per_mol": 0.00}
{"conformer": "2", "shape": "C1-C2-C3-Br4 5°; S6-C7-C9-N10 37°; C7-C9-N10-H22 173°; S12-C13-C14-C15 -59°; C13-C14-C15-O16 -50°; C2 on C3 axial; Br4 on C3 equatorial; Cl8 on C7 equatorial; C9 on C7 axial; C14 on C13 equatorial; hydrogen bond O16-H···O11 2.21 Å", "energy_above_the_lowest_kcal_per_mol": 0.21}
{"conformer": "3", "shape": "C1-C2-C3-Br4 124°; S6-C7-C9-N10 38°; C7-C9-N10-H22 174°; S12-C13-C14-C15 -59°; C13-C14-C15-O16 -50°; C2 on C3 axial; Br4 on C3 equatorial; Cl8 on C7 equatorial; C9 on C7 axial; C14 on C13 equatorial; hydrogen bond O16-H···O11 2.14 Å", "energy_above_the_lowest_kcal_per_mol": 1.99}
{"conformer": "4", "shape": "C1-C2-C3-Br4 -105°; S6-C7-C9-N10 113°; C7-C9-N10-H22 -179°; S12-C13-C14-C15 -85°; C13-C14-C15-O16 177°; C2 on C3 axial; Br4 on C3 equatorial; Cl8 on C7 equatorial; C9 on C7 axial; C14 on C13 equatorial", "energy_above_the_lowest_kcal_per_mol": 2.52}
{"conformer": "5", "shape": "C1-C2-C3-Br4 -123°; S6-C7-C9-N10 74°; C7-C9-N10-H22 20°; S12-C13-C14-C15 -81°; C13-C14-C15-O16 -65°", "energy_above_the_lowest_kcal_per_mol": 4.05}